**Conformers, calculated (gas phase, atoms numbered as in the SMILES, hydrogens last, ±0.1 kcal/mol)**

C=C[C@H](OC/C=C\c1ccc(F)cc1)C(=C)C

| conformer | shape | relative energy (kcal/mol) |
| --- | --- | --- |
| 1 | C1-C2-C3-O4 0°; C2-C3-O4-C5 165°; C3-O4-C5-C6 -76°; O4-C5-C6-C7 120°; C6-C7-C8-C9 -135° | 0.00 |
| 2 | C1-C2-C3-O4 -1°; C2-C3-O4-C5 158°; C3-O4-C5-C6 -175°; O4-C5-C6-C7 -103°; C6-C7-C8-C9 39° | 0.70 |
| 3 | C1-C2-C3-O4 -130°; C2-C3-O4-C5 170°; C3-O4-C5-C6 -178°; O4-C5-C6-C7 93°; C6-C7-C8-C9 145° | 1.02 |
| 4 | C1-C2-C3-O4 -122°; C2-C3-O4-C5 71°; C3-O4-C5-C6 178°; O4-C5-C6-C7 -94°; C6-C7-C8-C9 -144° | 1.21 |
| 5 | C1-C2-C3-O4 12°; C2-C3-O4-C5 81°; C3-O4-C5-C6 76°; O4-C5-C6-C7 -132°; C6-C7-C8-C9 140° | 1.56 |

CCCOC(=O)Cc1cccs1

| conformer | shape | relative energy (kcal/mol) |
| --- | --- | --- |
| 1 | C1-C2-C3-O4 -56°; C2-C3-O4-C5 -79°; C3-O4-C5-O6 -7°; O4-C5-C7-C8 -69°; C5-C7-C8-C9 102° | 0.00 |
| 2 | C1-C2-C3-O4 -58°; C2-C3-O4-C5 -79°; C3-O4-C5-O6 -7°; O4-C5-C7-C8 -72°; C5-C7-C8-C9 -76° | 0.01 |
| 3 | C1-C2-C3-O4 64°; C2-C3-O4-C5 -175°; C3-O4-C5-O6 -3°; O4-C5-C7-C8 -79°; C5-C7-C8-C9 -96° | 0.23 |
| 4 | C1-C2-C3-O4 64°; C2-C3-O4-C5 -174°; C3-O4-C5-O6 -3°; O4-C5-C7-C8 -76°; C5-C7-C8-C9 -90° | 0.24 |
| 5 | C1-C2-C3-O4 64°; C2-C3-O4-C5 -172°; C3-O4-C5-O6 -2°; O4-C5-C7-C8 -70°; C5-C7-C8-C9 -93° | 0.24 |

Cc1cccc(SCB(O)O)c1

| conformer | shape | relative energy (kcal/mol) |
| --- | --- | --- |
| 1 | C5-C6-S7-C8 172°; C6-S7-C8-B9 -64°; S7-C8-B9-O10 -25°; C8-B9-O10-H21 6°; C8-B9-O11-H22 178° | 0.00 |
| 2 | C5-C6-S7-C8 10°; C6-S7-C8-B9 65°; S7-C8-B9-O10 24°; C8-B9-O10-H21 -6°; C8-B9-O11-H22 -178° | 0.04 |
| 3 | C5-C6-S7-C8 -10°; C6-S7-C8-B9 -65°; S7-C8-B9-O10 159°; C8-B9-O10-H21 178°; C8-B9-O11-H22 6° | 0.12 |
| 4 | C5-C6-S7-C8 -110°; C6-S7-C8-B9 -156°; S7-C8-B9-O10 -157°; C8-B9-O10-H21 -177°; C8-B9-O11-H22 -3° | 2.23 |
| 5 | C5-C6-S7-C8 92°; C6-S7-C8-B9 74°; S7-C8-B9-O10 -155°; C8-B9-O10-H21 3°; C8-B9-O11-H22 -5° | 3.61 |